Geometry (computed, gas phase, Å, at the energy minimum):

COC(=O)[C@]1(CCO)C[C@@H](N)[C@@H](OC(F)(F)F)[C@H](C=O)C1, C12H18F3NO5:

39
COC(=O)[C@]1(CCO)C[C@@H](N)[C@@H](OC(F)(F)F)[C@H](C=O)C1 C12H18F3NO5
F -2.992 1.712 3.276
H -1.881 2.043 1.128
H -2.912 -0.777 1.460
H 0.142 1.164 -3.688
H -0.500 -1.463 1.214
O 1.900 0.788 -1.863
F -1.078 2.624 3.592
C 1.282 0.609 0.868
C 0.261 1.754 0.919
H 1.353 0.178 1.867
H -3.253 -0.943 -0.124
H 2.905 -1.283 -0.257
C 1.635 -2.968 -0.628
H -0.854 -1.756 -0.483
H 2.004 -1.857 1.144
C 0.896 -0.518 -0.102
H 0.554 2.411 1.744
H 1.313 3.080 -0.504
C -1.702 1.441 3.480
H 0.690 -3.388 -0.274
N -2.907 -0.295 0.570
H 1.160 -0.218 -4.144
C -1.148 1.242 1.187
H -1.597 0.591 -0.752
C 1.931 -1.651 0.073
H 2.419 -3.678 -0.368
C 0.325 2.632 -0.310
O -1.173 0.670 2.526
C 1.034 0.024 -1.522
O 1.648 -2.881 -2.042
O -0.615 2.864 -1.034
F -1.589 0.807 4.636
H -0.621 -0.349 -4.255
O 0.098 -0.439 -2.371
C 0.210 0.080 -3.709
H 0.876 -2.380 -2.318
H 2.265 0.997 0.602
C -1.558 0.131 0.236
C -0.523 -0.997 0.225

Rotational constants (GHz): 0.540, 0.200, 0.182

COC(=O)[C@@]1(CCO)C[C@H](C=O)[C@H](OC(F)(F)F)[C@H](N)C1, C12H18F3NO5:

39
COC(=O)[C@@]1(CCO)C[C@H](C=O)[C@H](OC(F)(F)F)[C@H](N)C1 C12H18F3NO5
C 1.133 -1.328 1.168
O -0.688 2.817 -0.340
H 1.566 -1.637 2.119
H -2.102 -0.760 0.143
H -2.868 -0.363 -1.974
C 3.151 0.116 0.742
O 1.485 -2.308 0.151
H -2.692 0.757 -3.318
C 1.643 0.041 0.725
C -0.957 0.641 -2.063
C -0.381 -1.311 1.284
N -0.840 -2.611 1.747
H -0.877 -1.637 -0.773
C -1.029 -0.851 -0.027
C -1.015 3.955 0.467
F 3.540 -2.720 0.907
C 1.057 0.434 -0.622
C -0.912 1.632 0.260
H -0.704 -3.309 1.027
C 2.376 -3.244 0.497
H -0.409 3.966 1.370
H 1.386 -0.292 -1.367
C -0.484 0.460 -0.612
O -3.149 1.554 -1.455
H -2.065 3.928 0.747
H -0.556 1.578 -2.453
H 3.627 -0.199 1.688
C -2.463 0.606 -2.260
H -0.799 4.821 -0.148
H 1.311 0.738 1.506
F 2.612 -4.000 -0.562
H -0.616 -0.584 2.060
H -1.832 -2.577 1.944
H -0.518 -0.164 -2.658
O 3.817 0.507 -0.183
H 1.447 1.402 -0.931
H -2.811 2.424 -1.677
F 1.947 -4.031 1.486
O -1.329 1.549 1.388

Rotational constants (GHz): 0.531, 0.194, 0.174

COC(=O)[C@]1(CN)C[C@@H](OC)CN1, C8H16N2O3:

29
COC(=O)[C@]1(CN)C[C@@H](OC)CN1 C8H16N2O3
H -0.581 1.402 1.872
O 2.472 0.497 -0.347
O 1.640 2.286 0.714
H 4.423 0.482 -0.847
O -2.057 -1.589 -0.241
H -0.170 -1.070 1.567
C 3.738 1.164 -0.356
C -0.665 -1.718 -0.479
H 4.064 1.373 0.660
H -3.590 -2.283 0.867
H 1.207 -1.348 0.501
C -0.933 1.276 0.842
C -0.341 -0.961 -1.755
C -2.509 -2.384 0.829
N -1.257 2.530 0.173
H -0.402 -2.780 -0.535
H -0.502 3.189 0.309
H -2.093 2.933 0.570
H -1.829 0.656 0.856
C 1.475 1.204 0.202
H 3.665 2.098 -0.906
N -0.186 0.441 -1.371
H -1.121 -1.078 -2.504
C 0.132 0.499 0.065
H -1.023 0.987 -1.528
H -2.252 -3.436 0.673
H 0.598 -1.339 -2.166
H -2.092 -2.063 1.788
C 0.189 -0.967 0.544

Rotational constants (GHz): 1.287, 0.560, 0.469

COC(=O)[C@]1(CN)CCCC[C@H]1C(=O)Nc1ncccn1, C14H20N4O3:

41
COC(=O)[C@]1(CN)CCCC[C@H]1C(=O)Nc1ncccn1 C14H20N4O3
O 1.331 -1.187 -0.148
H 0.722 -4.519 -1.540
H 1.858 1.091 2.643
H 2.372 2.740 -2.268
H -2.489 1.113 1.489
N -1.228 -2.447 1.990
H 1.683 -3.747 -0.247
H -3.781 -0.254 -0.432
H 1.720 -3.079 -1.885
C 4.092 2.479 -0.997
H -0.612 -3.132 1.576
C 0.154 0.625 1.723
H -1.210 -0.169 -2.076
C 4.442 2.099 0.292
C -1.858 -0.639 -1.328
N 1.818 2.044 -0.419
H -0.065 1.039 -0.342
O -0.276 0.179 2.773
H -2.509 -2.353 0.378
C -1.886 1.502 0.668
C -1.061 -0.817 -0.017
H -2.606 -1.003 1.489
C -2.714 1.608 -0.606
C -0.661 0.602 0.454
H 5.471 2.124 0.625
O -0.060 -2.794 -0.854
C 0.206 -1.583 -0.334
H -0.696 -1.847 2.604
C -1.911 -1.666 0.978
H -3.628 0.321 -2.079
H -2.133 -1.622 -1.710
N 1.399 1.228 1.754
H -2.129 2.133 -1.368
N 3.549 1.685 1.183
C 1.099 -3.582 -1.149
H 4.826 2.804 -1.716
H -1.542 2.492 0.974
C 2.274 1.659 0.770
H -3.607 2.207 -0.421
C -3.095 0.231 -1.131
C 2.741 2.436 -1.296

Rotational constants (GHz): 0.449, 0.240, 0.215

COC(=O)[C@]1(CO)C[C@H]2CCC[C@H](O)[C@H]2[C@H]1OC(=O)C1CCC1, C17H26O6:

49
COC(=O)[C@]1(CO)C[C@H]2CCC[C@H](O)[C@H]2[C@H]1OC(=O)C1CCC1 C17H26O6
C -1.471 1.340 3.713
H 3.227 0.963 0.736
H 4.289 -3.087 0.079
H 0.062 -1.675 -0.005
O 2.690 -2.193 1.864
C 2.296 0.802 0.192
H -1.803 -0.990 1.172
C -1.529 1.122 1.209
O -2.324 1.304 0.039
H 2.539 0.474 -0.818
H -2.872 0.619 -4.294
C 3.355 -3.160 -0.471
C -2.326 1.461 2.459
H 2.773 -3.988 -0.075
H -0.928 1.668 -5.471
H -1.217 1.609 -2.701
O -1.660 -1.247 -1.611
H -2.731 2.467 2.346
C -0.947 -0.084 3.856
C -0.773 0.636 -5.161
H 3.540 -3.294 -1.530
C 2.330 -1.568 0.900
H -1.794 -0.750 4.042
H -0.715 1.841 1.107
H -3.019 0.640 0.051
H -3.178 0.773 2.529
H 0.963 1.336 -3.870
H 0.909 1.950 -0.462
H 1.079 1.177 2.420
H 1.908 -0.252 3.059
O 0.013 0.118 -0.977
H -0.640 2.046 3.655
C -1.006 0.590 -3.027
H -2.052 1.614 4.594
C -0.962 -0.288 -1.820
O 2.615 -1.938 -0.361
H -2.001 -0.924 -4.217
H -0.285 -0.168 4.720
H -0.562 0.029 -6.037
C 0.218 0.552 -3.979
O 1.625 2.046 0.173
H 0.710 -0.419 -3.937
C 1.498 -0.295 0.918
C 0.122 -0.617 0.249
C 1.149 0.091 2.359
C -0.212 -0.557 2.609
H -0.046 -1.636 2.692
C -0.964 -0.299 1.290
C -1.892 0.158 -4.207

Rotational constants (GHz): 0.319, 0.229, 0.160